Calculated electron affinities of radicals (gas phase, 298.15 K, ±1.9 kJ/mol)

| radical | anion | electron affinity (kJ/mol) |
| --- | --- | --- |
| C=C[C]1CCC1=O | C=C[C-]1CCC1=O | 182 |
| C=CC1C[CH]C1=O | C=CC1C[CH-]C1=O | 190 |
| C=CC[C]1CCC1=O | C=CC[C-]1CCC1=O | 173 |
| C=CCC1C[CH]C1=O | C=CCC1C[CH-]C1=O | 185 |
| CC#C[C]1CCC1=O | CC#C[C-]1CCC1=O | 183 |
| CC#CC1C[CH]C1=O | CC#CC1C[CH-]C1=O | 193 |
| [CH2]C(=O)C1CCC1=O | [CH2-]C(=O)C1CCC1=O | 213 |
| CC(=O)[C]1CCC1=O | CC(=O)[C-]1CCC1=O | 270 |
| CC(=O)C1C[CH]C1=O | CC(=O)C1C[CH-]C1=O | 214 |
| [CH2]C(=O)NC1CCC1=O | [CH2-]C(=O)NC1CCC1=O | 183 |
| CC(=O)[N]C1CCC1=O | CC(=O)[N-]C1CCC1=O | 285 |
| CC(=O)N[C]1CCC1=O | CC(=O)N[C-]1CCC1=O | 186 |
| CC(=O)NC1C[CH]C1=O | CC(=O)NC1C[CH-]C1=O | 221 |
| CC(C)[C]1CCC1=O | CC(C)[C-]1CCC1=O | 163 |
| CC(C)C1C[CH]C1=O | CC(C)C1C[CH-]C1=O | 180 |
| C[C]1CCC1=O | C[C-]1CCC1=O | 153 |
| CC1C[CH]C1=O | CC1C[CH-]C1=O | 174 |
| CC[C]1CCC1=O | CC[C-]1CCC1=O | 159 |
| CCC1C[CH]C1=O | CCC1C[CH-]C1=O | 176 |